Isomers of C11H22N2O (computed, gas phase, 298.15 K, machine-learned potential, ±0.6 kcal/mol)

| isomer | relative enthalpy (kcal/mol) |
| --- | --- |
| CN(C)N1CC[C@@H](C(C)(C)C)CC1=O | 24.1 |
| CC(=O)N[C@@H]1CCN[C@H](C(C)C)CC1 | 1.3 |
| CN(C)C[C@@]12CNC[C@]1(C)CCOC2 | 36.7 |
| CC(=O)NC1CCN(C(C)(C)C)CC1 | 0.0 |